## Tautomers (calculated, gas phase, 298.15 K, machine-learned potential, ±0.02 eV)

tautomer A,tautomer B,ΔH (A to B) (eV),ΔG (A to B) (eV)
N=C(O)C(S)c1ccccc1,NC(=O)C(S)c1ccccc1,-0.514,-0.526
NC(O)C(=S)c1ccccc1,NC(=O)C(S)c1ccccc1,-0.931,-0.963
NC(O)=C(S)c1ccccc1,NC(=O)C(S)c1ccccc1,-0.673,-0.688